Enthalpies of isomers (computed, gas phase, 298.15 K)

**C8H12N2O3S (±1 kJ/mol)**

isomer,ΔH relative to the lowest isomer listed (kJ/mol)
O=[N+]([O-])[C@H]1O[C@H](/N=C/C2CC2)C[C@@H]1S,0
O=[N+]([O-])[C@H]1O[C@@H](/N=C/C2CC2)C[C@@H]1S,1
O=[N+]([O-])[C@H]1O[C@H](/N=C\C2CC2)C[C@@H]1S,12
O=[N+]([O-])[C@H]1O[C@@H](/N=C\C2CC2)C[C@H]1S,25

**C12H15BrF2N2O2S (±1.3 kJ/mol)**

isomer,ΔH relative to the lowest isomer listed (kJ/mol)
O=S(=O)(N[C@H]1CCCN(C(F)F)[C@H]1Br)c1ccccc1,0
O=S(=O)(N[C@H]1CCCN(C(F)F)[C@@H]1Br)c1ccccc1,1

**C3H7FOS (±0.7 kJ/mol)**

isomer,ΔH relative to the lowest isomer listed (kJ/mol)
C[C@H](F)[S@@](C)=O,0
C[C@H](F)[S@](C)=O,3

**C6H9ClO2S (±1.9 kJ/mol)**

isomer,ΔH relative to the lowest isomer listed (kJ/mol)
CC(=O)CCC(=S)OCCl,0
CS(=O)(=O)[C@H]1C[C@@H]1/C=C\Cl,116
C=CO[C@H](Cl)/C=C/[S@@](C)=O,186
C=CO[C@H](/C=C\Cl)[S@](C)=O,198

**C7H11F2NO (±0.9 kJ/mol)**

isomer,ΔH relative to the lowest isomer listed (kJ/mol)
CC(=O)CN(C)/C=C/C(F)F,0
CC(=O)CN(C)/C=C\C(F)F,17

**C8H15Cl (±0.8 kJ/mol)**

isomer,ΔH relative to the lowest isomer listed (kJ/mol)
CC(C)(C)[C@H]1C[C@@H]1CCl,0
CC(C)(C)[C@H]1C[C@H]1CCl,15

**C9H13N9OS (±4 kJ/mol)**

isomer,ΔH relative to the lowest isomer listed (kJ/mol)
CCNNc1nc(C(=O)Nc2ncnnc2S)n(C)n1,0
C[C@H](c1cnnc(S)c1)[C@H](O)N(N)/C=N/c1nnn[nH]1,123

**C5H7N3O3 (±0.9 kJ/mol)**

isomer,ΔH relative to the lowest isomer listed (kJ/mol)
NC(=O)[C@]1([N+](=O)[O-])C[C@H]2N[C@H]21,0
NC(=O)[C@]1([N+](=O)[O-])C[C@@H]2N[C@@H]21,1